Distorted molecules: computed positions (Å) and forces (eV/Å, ±0.009); atoms in the order of the SMILES, hydrogens last

## COC[C@@H](Br)CCOc1ccccc1

Energy above the relaxed shape: 7.124 eV

| atom | x (Å) | y (Å) | z (Å) | Fx (eV/Å) | Fy (eV/Å) | Fz (eV/Å) |
| --- | --- | --- | --- | --- | --- | --- |
| C1 | -1.072 | 5.197 | 0.032 | 2.193 | 1.656 | -9.638 |
| O2 | -1.169 | 3.871 | -0.127 | -3.241 | -1.537 | -1.761 |
| C3 | -0.477 | 3.168 | 0.770 | 5.272 | 3.271 | -0.804 |
| C4 | -0.540 | 1.793 | 0.827 | -3.100 | -5.657 | -5.633 |
| Br5 | -2.316 | 1.210 | 1.285 | -0.794 | -0.098 | 1.216 |
| C6 | -0.484 | 0.984 | -0.735 | 3.548 | 8.483 | 2.323 |
| C7 | -0.576 | -0.372 | -0.835 | -0.126 | -3.305 | 0.226 |
| O8 | 0.565 | -0.762 | -0.182 | 3.203 | -4.055 | 2.526 |
| C9 | 0.909 | -2.233 | 0.058 | -18.046 | 8.192 | -11.699 |
| C10 | 0.004 | -3.095 | -0.658 | -1.484 | 2.544 | 0.327 |
| C11 | 0.150 | -4.416 | -0.554 | -3.312 | -5.288 | -2.031 |
| C12 | 1.215 | -4.984 | 0.032 | 4.470 | 4.808 | 3.241 |
| C13 | 2.098 | -3.889 | 0.638 | 0.825 | -7.992 | 0.229 |
| C14 | 1.889 | -2.576 | 0.579 | 13.882 | -2.527 | 8.291 |
| H15 | -1.745 | 5.721 | -0.864 | 1.541 | -1.309 | 2.598 |
| H16 | -1.240 | 5.595 | 0.880 | -1.845 | 2.311 | 6.344 |
| H17 | 0.013 | 5.554 | -0.241 | -1.420 | -0.552 | 0.394 |
| H18 | -0.569 | 3.549 | 1.716 | -0.579 | 1.168 | 2.758 |
| H19 | 0.608 | 3.459 | 0.493 | -0.523 | -0.770 | 0.691 |
| H20 | 0.180 | 1.239 | 1.282 | 1.810 | -0.872 | 2.151 |
| H21 | 0.467 | 1.449 | -1.182 | -0.604 | -1.278 | 0.730 |
| H22 | -1.121 | 1.526 | -1.299 | -2.959 | 1.388 | -1.625 |
| H23 | -0.512 | -0.570 | -1.874 | -0.247 | -0.871 | -1.224 |
| H24 | -1.492 | -0.735 | -0.402 | -0.436 | -0.549 | 0.152 |
| H25 | -0.922 | -2.736 | -1.167 | 1.190 | 0.007 | 0.603 |
| H26 | -0.628 | -5.270 | -0.943 | 1.457 | 2.740 | 0.477 |
| H27 | 1.499 | -5.982 | 0.239 | -0.205 | -0.765 | -0.174 |
| H28 | 2.943 | -4.298 | 1.241 | -0.563 | 0.562 | -0.642 |
| H29 | 2.576 | -1.929 | 1.097 | 0.095 | 0.293 | -0.046 |

Bond to hydrogen, length, relaxed length, force on H away from its neighbour:
C1–H15 1.237 1.085 -3.275
C1–H16 0.952 1.093 6.945
C1–H17 1.174 1.096 -1.571
C3–H18 1.024 1.095 3.035
C3–H19 1.157 1.101 -0.850
C4–H20 1.016 1.087 2.721
C6–H21 1.149 1.092 -1.301
C6–H22 1.009 1.089 3.523
C7–H23 1.060 1.093 1.348
C7–H24 1.076 1.091 0.617
C10–H25 1.116 1.078 -1.260
C11–H26 1.219 1.081 -3.002
C12–H27 1.058 1.080 0.633
C13–H28 1.116 1.081 -0.979
C14–H29 1.077 1.080 0.215

## O=C(/C=C(\O)c1ccncc1)CCCO

Energy above the relaxed shape: 1.583 eV

| atom | x (Å) | y (Å) | z (Å) | Fx (eV/Å) | Fy (eV/Å) | Fz (eV/Å) |
| --- | --- | --- | --- | --- | --- | --- |
| O1 | 1.683 | 0.457 | -1.655 | -0.858 | 0.067 | 1.402 |
| C2 | 0.742 | 1.009 | -1.003 | 0.369 | -0.934 | -0.351 |
| C3 | 0.209 | 0.552 | 0.252 | -0.405 | 0.991 | -1.211 |
| C4 | 0.678 | -0.580 | 0.750 | -0.010 | -2.007 | 3.742 |
| O5 | 1.699 | -1.245 | 0.293 | 0.886 | 0.433 | -2.264 |
| C6 | 0.186 | -1.169 | 2.097 | 2.230 | -0.543 | -0.916 |
| C7 | -1.035 | -0.869 | 2.662 | -3.062 | 2.316 | -0.339 |
| C8 | -1.507 | -1.296 | 3.879 | 6.384 | -3.263 | -0.116 |
| N9 | -0.630 | -2.181 | 4.655 | -2.495 | 1.137 | -1.629 |
| C10 | 0.457 | -2.590 | 4.051 | 1.638 | 1.886 | -1.208 |
| C11 | 1.022 | -2.037 | 2.805 | -3.396 | -0.258 | 1.659 |
| C12 | 0.062 | 2.124 | -1.616 | -0.277 | 3.029 | -3.164 |
| C13 | -1.003 | 1.753 | -2.710 | 0.697 | -0.862 | 1.100 |
| C14 | -0.510 | 0.752 | -3.672 | -0.960 | -2.443 | -1.927 |
| O15 | 0.676 | 1.113 | -4.356 | 0.933 | -0.429 | 1.275 |
| H16 | -0.633 | 1.042 | 0.722 | 0.237 | 0.089 | -0.209 |
| H17 | 1.966 | -0.769 | -0.608 | -0.411 | -0.586 | 1.383 |
| H18 | -1.717 | -0.133 | 2.139 | 0.804 | -1.031 | 0.329 |
| H19 | -2.425 | -1.192 | 4.275 | -2.825 | 0.871 | 1.169 |
| H20 | 1.128 | -3.217 | 4.616 | -0.116 | -0.345 | 0.174 |
| H21 | 1.963 | -2.371 | 2.507 | 1.256 | -0.300 | -0.679 |
| H22 | -0.485 | 2.802 | -0.986 | 0.185 | 0.046 | 0.913 |
| H23 | 0.838 | 2.750 | -2.171 | -0.843 | -0.754 | 0.752 |
| H24 | -1.428 | 2.562 | -3.239 | 0.244 | 1.536 | -0.328 |
| H25 | -1.861 | 1.316 | -2.251 | -0.656 | -0.516 | 0.734 |
| H26 | -0.406 | -0.259 | -3.169 | 0.133 | 1.006 | -0.443 |
| H27 | -1.316 | 0.562 | -4.479 | 1.215 | 0.427 | 1.145 |
| H28 | 1.400 | 0.893 | -3.708 | -0.898 | 0.435 | -0.998 |

Bond to hydrogen, length, relaxed length, force on H away from its neighbour:
C3–H16 1.082 1.078 -0.235
O5–H17 1.053 0.995 -1.552
C7–H18 1.132 1.080 -1.307
C8–H19 1.005 1.082 3.131
C10–H20 1.078 1.082 0.220
C11–H21 1.042 1.079 1.425
C12–H22 1.075 1.089 0.470
C12–H23 1.141 1.089 -1.353
C13–H24 1.056 1.090 1.243
C13–H25 1.067 1.092 1.055
C14–H26 1.134 1.093 -1.081
C14–H27 1.156 1.089 -1.716
O15–H28 0.996 0.962 -1.398

## CC(=O)CC(=O)/C=C(/O)S(C)(=O)=O

Energy above the relaxed shape: 1.051 eV

| atom | x (Å) | y (Å) | z (Å) | Fx (eV/Å) | Fy (eV/Å) | Fz (eV/Å) |
| --- | --- | --- | --- | --- | --- | --- |
| C1 | 0.404 | -2.067 | -2.032 | -0.020 | 0.000 | 0.002 |
| C2 | 1.499 | -1.039 | -2.012 | 0.045 | -0.025 | 0.006 |
| O3 | 2.667 | -1.320 | -1.873 | -0.040 | 0.019 | -0.006 |
| C4 | 1.056 | 0.416 | -2.144 | -0.009 | 0.005 | 0.021 |
| C5 | 0.266 | 0.823 | -0.918 | 0.116 | -0.011 | 0.070 |
| O6 | -0.911 | 1.117 | -0.987 | -0.027 | 0.000 | -0.221 |
| C7 | 1.026 | 0.809 | 0.346 | -0.009 | 0.005 | -0.019 |
| C8 | 0.511 | 0.524 | 1.551 | -0.012 | -0.011 | 0.020 |
| O9 | 1.251 | 0.547 | 2.663 | 0.018 | 0.008 | -0.042 |
| S10 | -1.167 | -0.080 | 1.879 | -0.109 | 0.220 | -0.260 |
| C11 | -2.230 | 1.315 | 1.765 | -0.144 | 1.227 | -3.881 |
| O12 | -1.526 | -1.058 | 0.905 | 0.024 | -0.073 | -0.009 |
| O13 | -1.080 | -0.447 | 3.272 | -0.005 | -0.003 | 0.047 |
| H14 | 0.829 | -3.062 | -1.952 | -0.006 | 0.010 | 0.000 |
| H15 | -0.176 | -1.975 | -2.952 | 0.007 | -0.005 | 0.012 |
| H16 | -0.285 | -1.887 | -1.202 | 0.009 | -0.003 | -0.011 |
| H17 | 0.413 | 0.545 | -3.011 | -0.006 | 0.004 | -0.017 |
| H18 | 1.952 | 1.028 | -2.234 | 0.004 | 0.002 | 0.001 |
| H19 | 2.094 | 0.980 | 0.298 | -0.002 | -0.001 | -0.007 |
| H20 | 0.716 | 0.147 | 3.371 | -0.016 | -0.005 | 0.020 |
| H21 | -1.854 | 2.086 | 2.430 | 0.023 | 0.102 | -0.142 |
| H22 | -3.201 | 0.960 | 2.106 | -0.054 | 0.029 | -0.162 |
| H23 | -2.266 | 1.736 | 0.420 | 0.212 | -1.492 | 4.578 |

Bond to hydrogen, length, relaxed length, force on H away from its neighbour:
C1–H14 1.085 1.085 -0.012
C1–H15 1.091 1.091 -0.014
C1–H16 1.094 1.094 -0.015
C4–H17 1.087 1.087 0.018
C4–H18 1.089 1.089 0.004
C7–H19 1.083 1.083 -0.002
O9–H20 0.973 0.973 0.025
C11–H21 1.085 1.085 -0.007
C11–H22 1.089 1.089 -0.012
C11–H23 1.410 1.086 -4.819

## C[Si](C)(C)/C=C/N=[N+]=[N-]

Energy above the relaxed shape: 0.344 eV

| atom | x (Å) | y (Å) | z (Å) | Fx (eV/Å) | Fy (eV/Å) | Fz (eV/Å) |
| --- | --- | --- | --- | --- | --- | --- |
| C1 | 1.046 | 2.127 | -0.604 | -1.092 | -0.452 | 0.894 |
| Si2 | -0.044 | 0.585 | -0.627 | 0.296 | -0.418 | 0.734 |
| C3 | -1.652 | 0.880 | 0.324 | 0.507 | -0.877 | -1.370 |
| C4 | -0.402 | 0.072 | -2.386 | 0.979 | -0.042 | 0.560 |
| C5 | 0.882 | -0.816 | 0.261 | -0.433 | 1.143 | -0.411 |
| C6 | 0.421 | -1.445 | 1.339 | -0.579 | 0.399 | -0.752 |
| N7 | 1.161 | -2.508 | 1.888 | -0.852 | -0.323 | 1.132 |
| N8 | 0.563 | -3.034 | 2.852 | -0.812 | -2.700 | 3.763 |
| N9 | 0.171 | -3.647 | 3.793 | 1.510 | 2.616 | -4.028 |
| H10 | 1.988 | 1.959 | -1.070 | 0.720 | -0.031 | -0.464 |
| H11 | 1.214 | 2.437 | 0.431 | 0.093 | -0.110 | -0.039 |
| H12 | 0.511 | 2.936 | -1.071 | -0.041 | 0.381 | -0.422 |
| H13 | -2.201 | 1.634 | -0.200 | -0.382 | 0.749 | -0.135 |
| H14 | -1.447 | 1.176 | 1.321 | -0.026 | 0.287 | 0.978 |
| H15 | -2.288 | -0.007 | 0.282 | 0.155 | -0.031 | 0.254 |
| H16 | 0.534 | -0.174 | -2.898 | -0.159 | 0.070 | 0.003 |
| H17 | -1.030 | -0.794 | -2.408 | -0.444 | -0.554 | -0.055 |
| H18 | -0.881 | 0.872 | -2.903 | -0.382 | 0.583 | -0.530 |
| H19 | 1.870 | -1.075 | -0.063 | 0.451 | -0.305 | -0.258 |
| H20 | -0.572 | -1.193 | 1.737 | 0.489 | -0.386 | 0.148 |

Bond to hydrogen, length, relaxed length, force on H away from its neighbour:
C1–H10 1.064 1.092 0.845
C1–H11 1.093 1.090 -0.054
C1–H12 1.076 1.091 0.490
C3–H13 1.070 1.091 0.790
C3–H14 1.060 1.091 0.995
C3–H15 1.092 1.091 -0.075
C4–H16 1.095 1.090 -0.153
C4–H17 1.070 1.090 0.710
C4–H18 1.066 1.092 0.866
C5–H19 1.072 1.087 0.568
C6–H20 1.099 1.085 -0.477

## O=C(O)C[C@@H](Cl)Cc1ccc([N+](=O)[O-])cc1

Energy above the relaxed shape: 0.682 eV

| atom | x (Å) | y (Å) | z (Å) | Fx (eV/Å) | Fy (eV/Å) | Fz (eV/Å) |
| --- | --- | --- | --- | --- | --- | --- |
| O1 | -2.473 | 1.983 | -1.413 | 0.002 | 0.010 | -0.003 |
| C2 | -3.095 | 1.028 | -1.803 | -0.024 | -0.029 | -0.010 |
| O3 | -4.042 | 1.110 | -2.754 | 0.025 | -0.014 | 0.027 |
| C4 | -2.945 | -0.381 | -1.295 | 0.022 | -0.005 | -0.033 |
| C5 | -1.763 | -0.512 | -0.354 | -0.018 | -0.020 | -0.001 |
| Cl6 | -1.878 | -2.095 | 0.483 | -0.004 | 0.001 | 0.005 |
| C7 | -0.419 | -0.408 | -1.067 | -0.028 | -0.239 | -0.109 |
| C8 | 0.727 | -0.267 | -0.107 | -0.630 | 2.374 | 0.139 |
| C9 | 1.515 | -1.358 | 0.251 | 0.046 | 0.399 | 0.157 |
| C10 | 2.544 | -1.219 | 1.174 | 0.005 | -0.048 | -0.011 |
| C11 | 2.769 | 0.029 | 1.729 | -0.348 | 0.037 | -0.272 |
| N12 | 3.851 | 0.184 | 2.710 | -0.029 | 0.114 | 0.002 |
| O13 | 4.502 | -0.809 | 2.997 | -0.011 | -0.025 | -0.023 |
| O14 | 4.034 | 1.298 | 3.179 | 0.019 | -0.019 | 0.010 |
| C15 | 2.007 | 1.137 | 1.394 | -1.901 | 1.077 | -1.320 |
| C16 | 0.911 | 1.080 | 0.438 | 6.410 | -8.721 | 3.014 |
| H17 | -4.099 | 2.039 | -3.008 | -0.003 | 0.019 | -0.007 |
| H18 | -2.853 | -1.062 | -2.143 | 0.000 | 0.015 | 0.012 |
| H19 | -3.870 | -0.645 | -0.783 | -0.014 | 0.002 | 0.004 |
| H20 | -1.828 | 0.240 | 0.428 | -0.001 | 0.007 | 0.006 |
| H21 | -0.290 | -1.285 | -1.701 | -0.041 | -0.024 | -0.044 |
| H22 | -0.459 | 0.474 | -1.708 | 0.003 | -0.017 | 0.001 |
| H23 | 1.319 | -2.327 | -0.187 | -0.046 | 0.067 | -0.020 |
| H24 | 3.161 | -2.054 | 1.465 | 0.009 | -0.001 | 0.002 |
| H25 | 2.220 | 2.092 | 1.849 | 0.180 | -0.051 | 0.136 |
| H26 | 0.376 | 1.830 | 0.192 | -3.620 | 5.091 | -1.662 |

Bond to hydrogen, length, relaxed length, force on H away from its neighbour:
O3–H17 0.965 0.965 0.020
C4–H18 1.091 1.091 -0.019
C4–H19 1.090 1.090 0.013
C5–H20 1.087 1.087 0.009
C7–H21 1.090 1.090 0.040
C7–H22 1.091 1.091 -0.014
C9–H23 1.081 1.081 -0.044
C10–H24 1.078 1.078 0.006
C15–H25 1.079 1.079 0.048
C16–H26 0.954 1.083 6.464

## O=C(CCc1ccccc1)O/N=C\c1cccs1

Energy above the relaxed shape: 7.160 eV

| atom | x (Å) | y (Å) | z (Å) | Fx (eV/Å) | Fy (eV/Å) | Fz (eV/Å) |
| --- | --- | --- | --- | --- | --- | --- |
| O1 | -3.210 | 1.403 | 0.553 | -14.718 | 21.147 | -3.232 |
| C2 | -2.630 | 0.574 | 0.619 | 14.653 | -22.467 | 5.359 |
| C3 | -2.842 | -0.938 | 0.283 | -1.191 | 0.275 | 0.899 |
| C4 | -2.659 | -1.094 | -1.122 | 1.908 | 9.422 | -4.390 |
| C5 | -1.115 | -0.655 | -1.663 | -5.270 | -2.259 | 1.692 |
| C6 | -0.368 | -1.757 | -1.809 | 2.123 | -2.635 | -1.086 |
| C7 | 0.943 | -1.512 | -2.196 | 2.148 | -3.548 | -0.360 |
| C8 | 1.419 | -0.198 | -2.301 | 5.475 | -3.459 | -1.547 |
| C9 | 0.643 | 0.880 | -2.089 | 0.993 | 1.457 | -1.362 |
| C10 | -0.668 | 0.585 | -1.930 | -1.618 | 2.250 | 1.495 |
| O11 | -1.469 | 0.525 | 1.653 | 0.386 | 0.138 | -1.441 |
| N12 | -1.205 | 1.816 | 2.056 | 3.182 | 1.636 | 0.874 |
| C13 | 0.138 | 2.058 | 2.278 | -3.777 | -4.022 | -0.951 |
| C14 | 1.158 | 1.002 | 2.111 | 1.773 | 1.149 | 0.050 |
| C15 | 2.559 | 1.288 | 2.446 | -5.412 | 2.614 | 0.432 |
| C16 | 3.357 | 0.298 | 2.136 | 3.639 | -4.951 | -1.887 |
| C17 | 2.706 | -0.820 | 1.493 | -1.104 | 5.799 | 2.398 |
| S18 | 1.050 | -0.572 | 1.289 | 0.101 | 1.479 | 1.085 |
| H19 | -3.960 | -1.140 | 0.421 | 1.637 | -0.005 | 0.812 |
| H20 | -2.100 | -1.602 | 0.724 | -0.526 | 0.229 | 1.137 |
| H21 | -3.362 | -0.111 | -1.632 | 1.606 | -2.837 | 1.013 |
| H22 | -2.874 | -1.859 | -1.702 | -1.344 | -4.108 | -1.734 |
| H23 | -0.742 | -2.823 | -1.812 | 0.281 | 1.496 | 0.439 |
| H24 | 1.703 | -2.590 | -2.402 | -2.217 | 3.778 | 0.532 |
| H25 | 2.577 | -0.259 | -2.685 | -2.911 | 1.080 | 1.214 |
| H26 | 1.046 | 1.886 | -2.266 | -0.466 | -0.468 | 0.295 |
| H27 | -1.366 | 1.382 | -1.808 | -0.461 | 0.604 | -0.039 |
| H28 | 0.326 | 2.973 | 2.791 | 0.327 | 0.520 | -0.057 |
| H29 | 2.751 | 2.260 | 2.890 | 0.352 | -0.345 | -0.029 |
| H30 | 4.487 | 0.222 | 2.264 | -1.754 | 0.357 | -0.004 |
| H31 | 3.243 | -1.592 | 1.239 | 2.189 | -4.325 | -1.605 |

Bond to hydrogen, length, relaxed length, force on H away from its neighbour:
C3–H19 1.144 1.090 -1.500
C3–H20 1.089 1.088 -0.038
C4–H21 1.312 1.089 -3.381
C4–H22 0.984 1.090 4.510
C6–H23 1.130 1.084 -1.506
C7–H24 1.335 1.081 -4.395
C8–H25 1.222 1.080 -3.195
C9–H26 1.098 1.081 -0.647
C10–H27 1.066 1.082 0.749
C13–H28 1.066 1.084 0.477
C15–H29 1.086 1.080 -0.258
C16–H30 1.140 1.079 -1.763
C17–H31 0.974 1.078 5.053